# Conformers (calculated, isolated molecules, atoms numbered as in the SMILES, hydrogens last, machine-learned potential, ±0.1 kcal/mol)

## C=C(CO/C=C/B(O)O)NC(C)=O

conformer,shape,ΔE (kcal/mol)
1,C1-C2-C3-O4 122°; C2-C3-O4-C5 177°; C3-O4-C5-C6 1°; C5-C6-B7-O8 -1°; C6-B7-O8-H20 180°,0.00
2,C1-C2-C3-O4 16°; C2-C3-O4-C5 80°; C3-O4-C5-C6 -5°; C5-C6-B7-O8 -180°; C6-B7-O8-H20 0°,0.09
3,C1-C2-C3-O4 121°; C2-C3-O4-C5 138°; C3-O4-C5-C6 171°; C5-C6-B7-O8 -179°; C6-B7-O8-H20 0°,1.06

## C=C(CO/C=C/B(O)O)OC(F)(F)F

conformer,shape,ΔE (kcal/mol)
1,C1-C2-C3-O4 8°; C2-C3-O4-C5 82°; C3-O4-C5-C6 -5°; C5-C6-B7-O8 -1°; C6-B7-O8-H21 180°,0.00
2,C1-C2-C3-O4 118°; C2-C3-O4-C5 -72°; C3-O4-C5-C6 175°; C5-C6-B7-O8 -1°; C6-B7-O8-H21 179°,1.35
3,C1-C2-C3-O4 4°; C2-C3-O4-C5 83°; C3-O4-C5-C6 -6°; C5-C6-B7-O8 0°; C6-B7-O8-H21 180°,2.53
4,C1-C2-C3-O4 -129°; C2-C3-O4-C5 77°; C3-O4-C5-C6 1°; C5-C6-B7-O8 180°; C6-B7-O8-H21 -180°,3.24
5,C1-C2-C3-O4 117°; C2-C3-O4-C5 177°; C3-O4-C5-C6 2°; C5-C6-B7-O8 179°; C6-B7-O8-H21 -180°,3.72